**Computed reaction enthalpies from bond strengths (gas phase, 298.15 K, bond dissociation enthalpies in kJ/mol, ±2 kJ/mol)**

Brc1cncc(-c2ccccc2)c1 + ClCl (chlorine) → Clc1cncc(Br)c1 + Clc1ccccc1 (chlorobenzene)
Broken: C-C in Brc1cncc(-c2ccccc2)c1 496, Cl-Cl in ClCl (chlorine) 242
Formed: C-Cl in Clc1cncc(Br)c1 401, C-Cl in Clc1ccccc1 (chlorobenzene) 405
ΔH = 738 - 806 = -68 kJ/mol

CC(=O)OC(N)C(=O)OCC(=O)O + O (water) → CC(=O)OC(N)O + O=COCC(=O)O
Broken: C-C in CC(=O)OC(N)C(=O)OCC(=O)O 371, O-H in O (water) 496
Formed: C-O in CC(=O)OC(N)O 427, C-H in O=COCC(=O)O 420
ΔH = 867 - 847 = 20 kJ/mol